Calculated geometry (gas phase, Å, at the energy minimum)

O=[N+]([O-])/N=C/C=C/c1ccco1, C7H6N2O3:

18
C7H6N2O3
O 0.4588 5.4440 -0.3371
N 0.9443 4.3730 -0.6154
O 1.8135 4.1618 -1.4430
N 0.4237 3.2741 0.1766
C 0.5475 2.1483 -0.4306
C 0.0720 0.9443 0.1959
C 0.1805 -0.2383 -0.4427
C -0.2604 -1.4979 0.0761
C -0.2205 -2.7583 -0.4503
C -0.8124 -3.6191 0.5183
C -1.1662 -2.8206 1.5576
O -0.8396 -1.5284 1.3099
H 1.0104 2.0929 -1.4132
H -0.3704 1.0189 1.1790
H 0.6286 -0.2754 -1.4283
H 0.1841 -3.0256 -1.4106
H -0.9566 -4.6822 0.4537
H -1.6373 -3.0114 2.5039

Rotational constants (GHz): 4.719, 0.295, 0.279

O=[N+]([O-])/N=C\C=C/c1ccco1, C7H6N2O3:

18
C7H6N2O3
O -0.4804 4.2282 -1.1461
N -0.8428 3.2984 -1.8351
O -0.6393 3.1357 -3.0195
N -1.6768 2.3244 -1.1958
C -1.0142 1.3482 -0.6853
C 0.4234 1.1690 -0.7100
C 1.0883 0.1248 -0.1695
C 0.5994 -1.0241 0.5397
C 1.2921 -2.0767 1.0695
C 0.3296 -2.9410 1.6659
C -0.8755 -2.3547 1.4576
O -0.7351 -1.1891 0.7756
H -1.6298 0.6052 -0.1993
H 1.0118 1.9300 -1.2041
H 2.1659 0.1225 -0.2717
H 2.3592 -2.2070 1.0318
H 0.5060 -3.8688 2.1788
H -1.8820 -2.6249 1.7174

Rotational constants (GHz): 3.354, 0.393, 0.371